Calculated deprotonation enthalpy by substituent (isolated molecules, 298.15 K, ±0.7 kcal/mol)

substituent: molecule; product; deprotonation enthalpy (kcal/mol)
acetamido: CC(=O)NC(NC(=O)c1ccccc1)C(C)(C)C; CC(=O)NC([N-]C(=O)c1ccccc1)C(C)(C)C; 339.7
cyano: CC(C)(C)C(C#N)NC(=O)c1ccccc1; CC(C)(C)C(C#N)[N-]C(=O)c1ccccc1; 338.1
aminomethyl: CC(C)(C)C(CN)NC(=O)c1ccccc1; CC(C)(C)C(CN)[N-]C(=O)c1ccccc1; 346.6
fluoro: CC(C)(C)C(F)NC(=O)c1ccccc1; CC(C)(C)C(F)[N-]C(=O)c1ccccc1; 344.0
acetoxy: CC(=O)OC(NC(=O)c1ccccc1)C(C)(C)C; CC(=O)OC([N-]C(=O)c1ccccc1)C(C)(C)C; 341.8
nitro: CC(C)(C)C(NC(=O)c1ccccc1)[N+](=O)[O-]; CC(C)(C)C([N-]C(=O)c1ccccc1)[N+](=O)[O-]; 337.7
acetyl: CC(=O)C(NC(=O)c1ccccc1)C(C)(C)C; CC(=O)C([N-]C(=O)c1ccccc1)C(C)(C)C; 343.4
ethyl: CCC(NC(=O)c1ccccc1)C(C)(C)C; CCC([N-]C(=O)c1ccccc1)C(C)(C)C; 350.0
hydroxymethyl: CC(C)(C)C(CO)NC(=O)c1ccccc1; CC(C)(C)C(CO)[N-]C(=O)c1ccccc1; 341.2
hydroxy: CC(C)(C)C(O)NC(=O)c1ccccc1; CC(C)(C)C(O)[N-]C(=O)c1ccccc1; 343.1
methylthio: CSC(NC(=O)c1ccccc1)C(C)(C)C; CSC([N-]C(=O)c1ccccc1)C(C)(C)C; 345.0
mercapto: CC(C)(C)C(S)NC(=O)c1ccccc1; CC(C)(C)C(S)[N-]C(=O)c1ccccc1; 341.7